Electron affinities of radicals, computed (isolated molecules, 298.15 K, ±0.02 eV):

radical	anion	electron affinity (eV)
CC(C)(C)CC(Br)CC[O]	CC(C)(C)CC(Br)CC[O-]	2.357